# Isomers (computed, isolated molecules, 298.15 K, machine-learned potential, ±0.011 eV)

## C8H10F3NO3

| isomer | relative enthalpy (eV) |
| --- | --- |
| O=C(CC1CCC1)O/N=C/OC(F)(F)F | 0.072 |
| O=C(CC1CCC1)O/N=C\OC(F)(F)F | 0.000 |

## C12H15NO

| isomer | relative enthalpy (eV) |
| --- | --- |
| COc1ccc([C@H]2C[C@H]2/C=C/N)cc1 | 0.097 |
| COc1ccc([C@H]2C[C@@H]2/C=C/N)cc1 | 0.082 |
| COc1ccc([C@H]2C[C@H]2/C=C\N)cc1 | 0.076 |
| COc1ccc([C@H]2C[C@@H]2/C=C\N)cc1 | 0.000 |

## C15H21NO

| isomer | relative enthalpy (eV) |
| --- | --- |
| C=CO[C@H](/C=C\C(C)(C)C)c1ccc(N)cc1 | 0.197 |
| C=CO[C@H](/C=C/C(C)(C)C)c1ccc(N)cc1 | 0.000 |

## C13H8F7NO3

| isomer | relative enthalpy (eV) |
| --- | --- |
| C#Cc1nc2c(c(O)c1F)O[C@H](OC(F)(F)F)[C@@H](C(F)(F)F)CC2 | 0.017 |
| C#Cc1nc2c(c(O)c1F)O[C@H](OC(F)(F)F)[C@H](C(F)(F)F)CC2 | 0.000 |

## C11H14N8O3S

| isomer | relative enthalpy (eV) |
| --- | --- |
| O=C(O)[C@](O)([C@H]1NCSC[C@H]1Nc1ncccn1)n1cnnn1 | 0.118 |
| O=C(O)[C@](O)([C@H]1NCSC[C@@H]1Nc1ncccn1)n1cnnn1 | 0.082 |
| O=C(O)[C@](O)([C@@H]1NCSC[C@H]1Nc1ncccn1)n1cnnn1 | 0.050 |
| O=C(O)[C@](O)([C@@H]1NCSC[C@@H]1Nc1ncccn1)n1cnnn1 | 0.000 |

## C7H8N6O2

| isomer | relative enthalpy (eV) |
| --- | --- |
| OCC/C(=C/c1nnno1)c1ncn[nH]1 | 0.002 |
| OCC/C(=C\c1nnno1)c1ncn[nH]1 | 0.000 |

## C9H15N3O4

| isomer | relative enthalpy (eV) |
| --- | --- |
| CC(=O)N[C@H]1[C@H](C)[C@@](/C=N/O)(C(N)=O)[C@H]1O | 0.101 |
| CC(=O)N[C@H]1[C@H](C)[C@](/C=N\O)(C(N)=O)[C@H]1O | 0.096 |
| CC(=O)N[C@H]1[C@@H](C)[C@](/C=N/O)(C(N)=O)[C@@H]1O | 0.029 |
| CC(=O)N[C@H]1[C@H](C)[C@@](/C=N/O)(C(N)=O)[C@@H]1O | 0.000 |

## C5H6F3NO3

| isomer | relative enthalpy (eV) |
| --- | --- |
| CO[C@H]1C(=O)N[C@H]1OC(F)(F)F | 0.074 |
| CO[C@H]1C(=O)N[C@@H]1OC(F)(F)F | 0.000 |